Computed bond dissociation enthalpies (gas phase, 298.15 K, some bonds left out, from a machine-learned potential, ±0.02 eV)

**C#Cc1cccc(C(=O)NC[N+](=O)[O-])c1**

{"bond": "C-C", "radicals_formed": "[C]#C + O=C(NC[N+](=O)[O-])c1c[c]ccc1", "bond_dissociation_enthalpy_ev": 6.062}
{"bond": "C-H", "radicals_formed": "[C]#Cc1cccc(C(=O)NC[N+](=O)[O-])c1 + [H]", "bond_dissociation_enthalpy_ev": 5.709}
{"bond": "C-H", "radicals_formed": "C#Cc1[c]ccc(C(=O)NC[N+](=O)[O-])c1 + [H]", "bond_dissociation_enthalpy_ev": 4.958}
{"bond": "C-H", "radicals_formed": "C#Cc1c[c]cc(C(=O)NC[N+](=O)[O-])c1 + [H]", "bond_dissociation_enthalpy_ev": 4.916}
{"bond": "C-H", "radicals_formed": "C#Cc1[c]c(C(=O)NC[N+](=O)[O-])ccc1 + [H]", "bond_dissociation_enthalpy_ev": 4.872}
{"bond": "C-H", "radicals_formed": "C#Cc1cc[c]c(C(=O)NC[N+](=O)[O-])c1 + [H]", "bond_dissociation_enthalpy_ev": 4.846}
{"bond": "N-H", "radicals_formed": "C#Cc1cccc(C(=O)[N]C[N+](=O)[O-])c1 + [H]", "bond_dissociation_enthalpy_ev": 4.768}
{"bond": "C-C", "radicals_formed": "C#Cc1c[c]ccc1 + O=[C]NC[N+](=O)[O-]", "bond_dissociation_enthalpy_ev": 4.499}
{"bond": "C-N", "radicals_formed": "C#Cc1cccc([C]=O)c1 + [NH]C[N+](=O)[O-]", "bond_dissociation_enthalpy_ev": 4.157}
{"bond": "C-N", "radicals_formed": "C#Cc1cccc(C([NH])=O)c1 + [CH2][N+](=O)[O-]", "bond_dissociation_enthalpy_ev": 4.145}
{"bond": "C-H", "radicals_formed": "C#Cc1cccc(C(=O)N[CH][N+](=O)[O-])c1 + [H]", "bond_dissociation_enthalpy_ev": 3.806}
{"bond": "C-N", "radicals_formed": "C#Cc1cccc(C(=O)N[CH2])c1 + O=[N+][O-]", "bond_dissociation_enthalpy_ev": 2.381}

**COCC1CS1**

{"bond": "C-H", "radicals_formed": "COC[C]1CS1 + [H]", "bond_dissociation_enthalpy_ev": 4.406}
{"bond": "C-H", "radicals_formed": "COCC1[CH]S1 + [H]", "bond_dissociation_enthalpy_ev": 4.405}
{"bond": "C-H", "radicals_formed": "[CH2]OCC1CS1 + [H]", "bond_dissociation_enthalpy_ev": 4.186}
{"bond": "C-C", "radicals_formed": "[CH2]OC + [CH]1CS1", "bond_dissociation_enthalpy_ev": 3.864}
{"bond": "C-O", "radicals_formed": "[CH3] + [O]CC1CS1", "bond_dissociation_enthalpy_ev": 3.635}

**C=CCC1C(=O)OCC1F**

{"bond": "C-F", "radicals_formed": "C=CCC1[CH]COC1=O + [F]", "bond_dissociation_enthalpy_ev": 4.876}
{"bond": "C-H", "radicals_formed": "[CH]=CCC1C(=O)OCC1F + [H]", "bond_dissociation_enthalpy_ev": 4.845}
{"bond": "C-H", "radicals_formed": "C=[C]CC1C(=O)OCC1F + [H]", "bond_dissociation_enthalpy_ev": 4.684}
{"bond": "C-C", "radicals_formed": "[CH]=C + [CH2]C1C(=O)OCC1F", "bond_dissociation_enthalpy_ev": 4.422}
{"bond": "C-H", "radicals_formed": "C=CCC1[C](F)COC1=O + [H]", "bond_dissociation_enthalpy_ev": 4.394}
{"bond": "C-H", "radicals_formed": "C=CCC1C(=O)O[CH]C1F + [H]", "bond_dissociation_enthalpy_ev": 4.217}
{"bond": "C-H", "radicals_formed": "C=CC[C]1C(=O)OCC1F + [H]", "bond_dissociation_enthalpy_ev": 4.059}
{"bond": "C-H", "radicals_formed": "C=C[CH]C1C(=O)OCC1F + [H]", "bond_dissociation_enthalpy_ev": 3.777}
{"bond": "C-C", "radicals_formed": "[CH2]C=C + O=C1[CH]C(F)CO1", "bond_dissociation_enthalpy_ev": 3.190}

**COC(Cc1ccccc1)c1ccccc1**

{"bond": "C-H", "radicals_formed": "COC(Cc1ccccc1)c1[c]cccc1 + [H]", "bond_dissociation_enthalpy_ev": 4.900}
{"bond": "C-H", "radicals_formed": "COC(Cc1ccccc1)c1cc[c]cc1 + [H]", "bond_dissociation_enthalpy_ev": 4.892}
{"bond": "C-H", "radicals_formed": "COC(Cc1cc[c]cc1)c1ccccc1 + [H]", "bond_dissociation_enthalpy_ev": 4.892}
{"bond": "C-H", "radicals_formed": "COC(Cc1ccccc1)c1c[c]ccc1 + [H]", "bond_dissociation_enthalpy_ev": 4.883}
{"bond": "C-H", "radicals_formed": "COC(Cc1c[c]ccc1)c1ccccc1 + [H]", "bond_dissociation_enthalpy_ev": 4.877}
{"bond": "C-H", "radicals_formed": "COC(Cc1[c]cccc1)c1ccccc1 + [H]", "bond_dissociation_enthalpy_ev": 4.875}
{"bond": "C-C", "radicals_formed": "[CH2]C(OC)c1ccccc1 + [c]1ccccc1", "bond_dissociation_enthalpy_ev": 4.565}
{"bond": "C-C", "radicals_formed": "CO[CH]Cc1ccccc1 + [c]1ccccc1", "bond_dissociation_enthalpy_ev": 4.362}
{"bond": "C-H", "radicals_formed": "[CH2]OC(Cc1ccccc1)c1ccccc1 + [H]", "bond_dissociation_enthalpy_ev": 4.189}
{"bond": "C-H", "radicals_formed": "COC([CH]c1ccccc1)c1ccccc1 + [H]", "bond_dissociation_enthalpy_ev": 3.941}
{"bond": "C-H", "radicals_formed": "CO[C](Cc1ccccc1)c1ccccc1 + [H]", "bond_dissociation_enthalpy_ev": 3.774}
{"bond": "C-O", "radicals_formed": "[CH3] + [O]C(Cc1ccccc1)c1ccccc1", "bond_dissociation_enthalpy_ev": 3.683}
{"bond": "C-O", "radicals_formed": "C[O] + [CH](Cc1ccccc1)c1ccccc1", "bond_dissociation_enthalpy_ev": 3.350}
{"bond": "C-C", "radicals_formed": "CO[CH]c1ccccc1 + [CH2]c1ccccc1", "bond_dissociation_enthalpy_ev": 2.800}

**C#Cc1cccnc1SC**

{"bond": "C-C", "radicals_formed": "[C]#C + CSc1[c]cccn1", "bond_dissociation_enthalpy_ev": 6.089}
{"bond": "C-H", "radicals_formed": "[C]#Cc1cccnc1SC + [H]", "bond_dissociation_enthalpy_ev": 5.642}
{"bond": "C-H", "radicals_formed": "C#Cc1c[c]cnc1SC + [H]", "bond_dissociation_enthalpy_ev": 4.952}
{"bond": "C-H", "radicals_formed": "C#Cc1[c]ccnc1SC + [H]", "bond_dissociation_enthalpy_ev": 4.916}
{"bond": "C-H", "radicals_formed": "C#Cc1cc[c]nc1SC + [H]", "bond_dissociation_enthalpy_ev": 4.674}
{"bond": "C-H", "radicals_formed": "C#Cc1cccnc1S[CH2] + [H]", "bond_dissociation_enthalpy_ev": 4.114}
{"bond": "C-S", "radicals_formed": "C#Cc1[c]nccc1 + C[S]", "bond_dissociation_enthalpy_ev": 3.714}
{"bond": "C-S", "radicals_formed": "C#Cc1cccnc1[S] + [CH3]", "bond_dissociation_enthalpy_ev": 3.277}

**O=C(O)c1cnccc1Cc1ncc[nH]1**

{"bond": "C-H", "radicals_formed": "O=C(O)c1cnccc1Cc1nc[c][nH]1 + [H]", "bond_dissociation_enthalpy_ev": 5.210}
{"bond": "C-H", "radicals_formed": "O=C(O)c1cnccc1Cc1n[c]c[nH]1 + [H]", "bond_dissociation_enthalpy_ev": 5.098}
{"bond": "C-H", "radicals_formed": "O=C(O)c1cnc[c]c1Cc1ncc[nH]1 + [H]", "bond_dissociation_enthalpy_ev": 4.968}
{"bond": "O-H", "radicals_formed": "[O]C(=O)c1cnccc1Cc1ncc[nH]1 + [H]", "bond_dissociation_enthalpy_ev": 4.806}
{"bond": "C-O", "radicals_formed": "O=[C]c1cnccc1Cc1ncc[nH]1 + [OH]", "bond_dissociation_enthalpy_ev": 4.759}
{"bond": "C-C", "radicals_formed": "O=[C]O + [c]1cnccc1Cc1ncc[nH]1", "bond_dissociation_enthalpy_ev": 4.703}
{"bond": "C-H", "radicals_formed": "O=C(O)c1cn[c]cc1Cc1ncc[nH]1 + [H]", "bond_dissociation_enthalpy_ev": 4.683}
{"bond": "C-H", "radicals_formed": "O=C(O)c1[c]nccc1Cc1ncc[nH]1 + [H]", "bond_dissociation_enthalpy_ev": 4.671}
{"bond": "C-C", "radicals_formed": "[CH2]c1ccncc1C(=O)O + [c]1ncc[nH]1", "bond_dissociation_enthalpy_ev": 4.406}
{"bond": "N-H", "radicals_formed": "O=C(O)c1cnccc1CC1=NC=C[N]1 + [H]", "bond_dissociation_enthalpy_ev": 4.227}
{"bond": "C-C", "radicals_formed": "O=C(O)c1[c]ccnc1 + [CH2]c1ncc[nH]1", "bond_dissociation_enthalpy_ev": 4.092}
{"bond": "C-H", "radicals_formed": "O=C(O)c1cnccc1[CH]c1ncc[nH]1 + [H]", "bond_dissociation_enthalpy_ev": 3.620}